## Bond dissociation enthalpy by substituent, computed (gas phase, 298.15 K, ±0.5 kcal/mol)

substituent        molecule              product                        bond dissociation enthalpy (kcal/mol)
propynyl           CC#CCSSCS(C)(=O)=O    CC#C[CH]SSCS(C)(=O)=O + [H]    86.3
carboxy            CS(=O)(=O)CSSCC(=O)O  CS(=O)(=O)CSS[CH]C(=O)O + [H]  90.1
dihydroxyboryl     CS(=O)(=O)CSSCB(O)O   CS(=O)(=O)CSS[CH]B(O)O + [H]   92.0
dimethylphosphino  CP(C)CSSCS(C)(=O)=O   CP(C)[CH]SSCS(C)(=O)=O + [H]   92.4
hydroxymethyl      CS(=O)(=O)CSSCCO      CS(=O)(=O)CSS[CH]CO + [H]      95.4
ethyl              CCCSSCS(C)(=O)=O      CC[CH]SSCS(C)(=O)=O + [H]      96.3
H                  CSSCS(C)(=O)=O        [CH2]SSCS(C)(=O)=O + [H]       96.5

substituent      molecule                product                         bond dissociation enthalpy (kcal/mol)
acetamido        CC(=O)NCNc1cccc(CO)c1   CC(=O)NCNc1[c]ccc(CO)c1 + [H]   112.3
trifluoromethyl  OCc1cccc(NCC(F)(F)F)c1  OCc1cc[c]c(NCC(F)(F)F)c1 + [H]  112.5
methylthio       CSCNc1cccc(CO)c1        CSCNc1[c]ccc(CO)c1 + [H]        112.6
aminomethyl      NCCNc1cccc(CO)c1        NCCNc1[c]ccc(CO)c1 + [H]        113.1
dimethylamino    CN(C)CNc1cccc(CO)c1     CN(C)CNc1[c]ccc(CO)c1 + [H]     113.2
H                CNc1cccc(CO)c1          CNc1[c]ccc(CO)c1 + [H]          113.2
carboxy          O=C(O)CNc1cccc(CO)c1    O=C(O)CNc1[c]ccc(CO)c1 + [H]    113.3
methoxy          COCNc1cccc(CO)c1        COCNc1[c]ccc(CO)c1 + [H]        113.6

substituent      molecule                product                           bond dissociation enthalpy (kcal/mol)
tert-butyl       CC(C)(C)C(CC=O)CC(=O)O  [CH2]C(CC(=O)O)C(C)(C)C + [CH]=O  82.8
carboxymethyl    O=CCC(CC(=O)O)CC(=O)O   [CH]=O + [CH2]C(CC(=O)O)CC(=O)O   82.9
trifluoromethyl  O=CCC(CC(=O)O)C(F)(F)F  [CH]=O + [CH2]C(CC(=O)O)C(F)(F)F  83.1
2-oxopropyl      CC(=O)CC(CC=O)CC(=O)O   [CH2]C(CC(C)=O)CC(=O)O + [CH]=O   84.3
cyclopropyl      O=CCC(CC(=O)O)C1CC1     [CH]=O + [CH2]C(CC(=O)O)C1CC1     84.4
H                O=CCCCC(=O)O            [CH]=O + [CH2]CCC(=O)O            84.6